Computed forces (eV/Å, ±0.009) and positions (Å), distorted molecules. Atoms in the order of the SMILES, hydrogens last

O=C(O)CCOC(=S)CCCl

Energy above the relaxed shape: 0.595 eV

20
forces, positions
O -0.844 -2.087 -1.887 2.075 -1.327 -0.508
C 0.349 1.214 1.052 2.090 -0.580 0.399
O 1.284 1.668 0.688 3.085 0.268 0.544
C -0.918 0.004 0.668 1.118 -0.439 1.522
C -0.804 -0.667 2.168 -0.117 -1.262 1.272
O -1.438 1.473 -2.080 -0.822 -0.811 0.171
C 1.223 -0.733 3.106 -1.615 0.298 0.189
S 0.100 -0.445 -1.017 -2.021 1.073 1.602
C -1.152 -1.868 -1.920 -1.997 0.736 -1.140
C -1.359 0.147 0.115 -0.835 0.815 -2.121
Cl 1.449 1.681 0.403 0.325 1.868 -1.423
H -0.285 -0.299 0.058 3.691 0.225 -0.209
H 0.015 0.262 -0.312 1.580 -0.803 2.454
H 0.654 -0.423 -0.193 0.778 0.602 1.689
H 0.231 -0.300 0.064 0.123 -2.279 1.005
H 0.854 0.139 -1.020 -0.793 -1.280 2.187
H 0.843 0.323 0.149 -2.790 0.027 -1.515
H -0.473 1.545 0.101 -2.513 1.641 -1.052
H 0.004 0.007 0.272 -1.131 1.151 -3.116
H 0.267 -1.640 -0.411 -0.302 -0.083 -2.158

Bond to hydrogen, length, relaxed length, force on H away from its neighbour:
O3–H12 0.968 0.966 -0.210
C4–H13 1.102 1.092 -0.344
C4–H14 1.108 1.089 -0.627
C5–H15 1.079 1.085 0.318
C5–H16 1.138 1.087 -1.330
C9–H17 1.128 1.093 -0.845
C9–H18 1.045 1.085 1.579
C10–H19 1.091 1.085 -0.247
C10–H20 1.045 1.085 1.560

C=C(C)CC(=O)C[C@H](O)Br

Energy above the relaxed shape: 0.269 eV

21
forces, positions
C -0.413 0.784 0.686 1.971 1.342 -0.917
C 0.466 -0.317 0.671 1.590 0.462 0.006
C -1.460 -0.421 -2.149 2.158 -0.924 0.099
C -0.447 0.604 0.364 0.617 0.813 1.101
C -0.068 -0.822 0.822 -0.676 0.049 0.920
O 0.389 1.284 -1.037 -0.982 -0.890 1.667
C -1.880 -0.789 2.366 -1.556 0.509 -0.230
C -0.289 -0.822 1.007 -2.433 -0.617 -0.740
O 0.394 0.778 -1.388 -3.220 -1.255 0.236
Br -0.017 0.072 0.080 -1.273 -1.930 -1.702
H 0.010 -0.412 -0.127 1.614 2.375 -0.890
H 0.377 -0.219 -0.616 2.735 1.105 -1.614
H 0.601 -0.229 1.584 2.612 -1.110 1.020
H 0.805 0.562 0.251 1.330 -1.671 -0.057
H -0.040 -0.021 0.007 2.894 -1.085 -0.688
H 0.131 -0.054 -0.606 0.974 0.599 2.125
H -0.034 -0.383 0.032 0.399 1.895 1.038
H 0.946 0.805 -1.325 -0.986 0.933 -0.989
H 0.755 -0.553 -0.485 -2.262 1.274 0.215
H -0.581 0.197 -0.577 -3.077 -0.279 -1.512
H 0.358 -0.046 0.439 -2.623 -1.466 0.956

Bond to hydrogen, length, relaxed length, force on H away from its neighbour:
C1–H11 1.093 1.082 -0.396
C1–H12 1.061 1.080 0.725
C3–H13 1.044 1.091 1.700
C3–H14 1.126 1.091 -1.000
C3–H15 1.089 1.087 -0.029
C4–H16 1.105 1.090 -0.509
C4–H17 1.106 1.091 -0.370
C7–H18 1.040 1.089 1.814
C7–H19 1.132 1.097 -1.035
C8–H20 1.061 1.083 0.836
O9–H21 0.959 0.971 0.563